## Bonds broken and formed (calculated, isolated molecules, 298.15 K, bond dissociation enthalpies in kcal/mol, machine-learned potential, ±0.5 kcal/mol)

CCc1cocc1SC + F -> CF + CSc1cocc1C; broken C-C in CCc1cocc1SC 78.2, F-H in F 136.3; formed C-F in CF 110.3, C-H in CSc1cocc1C 90.2; ΔH 214.5 - 200.5 = 14.0 kcal/mol

C#Cc1ccc2c(S)c[nH]c2c1 + [H][H] -> S + C#Cc1ccc2cc[nH]c2c1; broken S-C in C#Cc1ccc2c(S)c[nH]c2c1 95.4, H-H in [H][H] 104.1; formed S-H in S 90.9, C-H in C#Cc1ccc2cc[nH]c2c1 120.0; ΔH 199.5 - 210.9 = -11.4 kcal/mol